# Calculated geometry (isolated molecules, Å, at the energy minimum)

37
C13H24
C 1.2345 1.3773 -1.6705
H 1.6192 0.3509 0.8805
H 1.1937 -0.1420 -3.2001
C -0.0150 -0.7380 0.0028
H 0.3027 -1.9479 -1.7719
H -2.5101 3.1052 0.6602
C -1.4565 3.1798 0.4389
H -0.3866 -0.7695 2.8276
H -0.8336 3.4533 1.2788
H 1.0959 2.5533 0.1126
H -1.0622 -0.5316 -0.2550
H -0.1662 4.3054 -0.9790
C -0.0649 -1.9256 0.9994
C -0.8832 -1.5338 2.2322
H -1.8660 -1.1558 1.9435
C 0.5408 1.7328 -0.3554
H -1.7454 -2.8347 -0.0389
C 0.6539 0.1101 -2.2859
C -0.7636 -3.1197 0.3446
H -1.5587 1.5583 -1.0394
H 1.2422 -3.1983 2.1519
H 1.8560 -1.5596 1.9664
C 0.5768 0.5403 0.6066
H 1.7697 -1.2705 -1.0834
H -1.8387 3.9623 -1.6113
H 1.9396 -2.6960 0.6159
H -0.1831 -3.5329 -0.4787
C -1.0550 3.6933 -0.9199
H -0.9069 -3.9157 1.0767
C 1.3276 -2.3635 1.4542
H -0.3863 0.2812 -2.5760
C 0.7191 -1.0562 -1.3036
H 0.0486 0.8168 1.5194
C -0.8637 2.2450 -0.5749
H 1.1591 2.2155 -2.3662
H 2.2988 1.2150 -1.4744
H -1.0322 -2.4043 2.8725
SMILES: CC(C)(C)[C@@H]1CCC[C@@H](C2CC2)C1

37
C13H24
H 2.4980 -3.8733 2.1584
H 3.2519 -1.5508 2.7730
C -1.1334 -1.7493 -1.3046
H -1.1313 -2.3821 0.7496
H 3.4120 -1.1425 1.0060
H -2.3589 2.1536 -1.9981
H 0.2673 3.9630 -0.2392
C -1.7452 2.3106 0.6424
C 0.7560 -1.4592 0.3248
H 1.4825 -1.4630 -0.4990
H 1.1784 0.5770 0.8321
C -1.5766 -0.3112 -1.0537
C -0.3938 0.5830 -0.6708
C 2.4537 -3.1096 1.3972
H 1.2518 2.7199 -1.0153
C -1.3878 2.6052 -1.8004
C 0.3071 -0.0160 0.5519
H -2.6804 1.7729 0.4871
H -1.9941 -2.3640 -1.5734
C 1.4475 -2.0068 1.5452
H -1.5349 3.6842 -1.7342
H -1.9838 3.3728 0.7169
H 2.6657 -3.4537 0.3948
C 0.5033 2.8977 -0.2405
H 0.8290 -2.0439 2.4348
H -2.3124 -0.3061 -0.2434
H -0.0869 -3.3481 -0.2821
H 0.9487 2.6594 0.7242
H -0.3765 -0.0026 1.4079
H -1.3258 1.9993 1.5989
H -0.7387 2.4061 -2.6556
H -0.4508 -1.7696 -2.1599
C 2.9036 -1.7193 1.7656
C -0.7627 2.0799 -0.5062
H -2.0774 0.0728 -1.9419
H 0.3213 0.5421 -1.5049
C -0.4263 -2.3287 -0.0873
SMILES: CC(C)(C)[C@@H]1CCC[C@H](C2CC2)C1

35
C11H23N
H -1.0997 -2.7447 2.3642
H -0.5469 -0.6243 3.5987
H 2.4763 3.3102 0.1582
C 1.5498 0.4652 -1.3404
H 1.6559 0.0089 0.7482
H 0.3117 -2.5865 1.3250
H -2.7041 -0.8458 2.6858
C 0.7062 0.1071 -2.5633
C -0.4331 -0.1007 0.1709
C -0.1325 -0.2336 2.6680
N 2.4803 2.3133 -0.0080
H 1.2485 -1.3656 -0.2748
H 0.6020 2.3548 -0.8759
H -0.6022 0.9717 0.3333
C -1.2294 -0.5007 -1.0744
H -2.2973 -0.3515 -0.9171
H 1.0194 0.7021 -3.4245
C 1.0602 -0.3009 -0.1075
C -0.7357 -2.3062 1.4334
H -3.0344 -0.9434 0.9613
H 1.8885 2.4467 -2.0675
C -2.3938 -0.4756 1.7076
H -1.3565 -0.0232 -3.1752
C 1.5943 1.9755 -1.1210
H 0.8878 -0.9406 -2.8193
H -1.0799 -1.5669 -1.2721
H -0.1933 0.8557 2.7005
H 0.9196 -0.5109 2.6327
H 2.5817 0.1512 -1.5369
H -1.2979 -2.7569 0.6153
C -0.7843 0.2910 -2.3006
H 3.4339 2.0616 -0.2363
H -2.5719 0.6014 1.6841
C -0.9137 -0.7885 1.4746
H -1.0093 1.3499 -2.1471
SMILES: CC(C)(C)[C@@H]1CCC[C@@H](CN)C1

35
C11H23N
H 2.6562 0.6881 -3.0118
H -0.7694 -0.5005 -2.5038
C 2.6979 0.4942 -0.3757
C -2.3540 -0.8249 0.5521
C 0.2927 -0.2045 -0.6328
H -1.4038 0.7989 -1.5074
H 0.8139 0.1667 1.4505
C -2.0315 -1.1611 -0.8977
C 1.0732 2.1399 -1.2885
H 0.6753 -1.2352 -0.6208
H -1.6506 -2.1857 -0.9496
H -0.6572 -1.8134 1.3904
H -2.9385 -1.1312 -1.5039
H -2.2527 -1.0886 3.1826
H 1.9769 -0.8995 -2.6460
H 0.0419 -1.5537 3.7688
C -0.0658 0.1580 0.8105
H 0.8713 2.5452 -0.2973
C 1.7694 0.1725 -2.6401
N -0.2330 -0.5819 3.7016
C -0.9855 -0.2120 -1.4755
H 2.9594 -0.5601 -0.2645
H -1.7577 0.5769 2.8982
H -0.4428 -0.2781 4.6427
H 1.9032 2.7059 -1.7147
H -0.4930 1.1672 0.8383
H 3.5380 1.0002 -0.8541
H 0.9595 0.3665 -3.3416
C -1.0914 -0.8040 1.4043
C 1.4362 0.6561 -1.2269
H -2.8262 0.1628 0.5996
C -1.4167 -0.4602 2.8504
H 2.5789 0.9208 0.6187
H 0.1983 2.3146 -1.9149
H -3.0726 -1.5401 0.9590
SMILES: CC(C)(C)[C@@H]1CCC[C@H](CN)C1

34
C11H22O
H -3.0066 -1.5580 -1.6004
H -3.4226 0.8928 -1.2318
H 0.7040 -1.8646 -0.7890
C 0.9726 -0.8128 -0.9301
H 0.8561 -0.2395 2.9180
H 0.1493 1.1161 -0.5570
H 2.3192 1.5176 3.6371
C 1.0195 0.0832 1.8824
H -1.3929 -2.2432 -1.4473
H -2.2913 -1.7570 -0.0055
H -2.8201 0.6825 0.4057
H -0.6563 -0.5020 -3.1347
C -0.2864 -0.1512 1.1162
H 1.1076 -0.6585 -2.0001
C -1.4958 -0.0835 -1.1586
C 1.3654 1.5661 1.9459
H -2.2459 0.2488 -3.1579
H -0.6017 -1.1836 1.2913
C 2.1537 -0.7534 1.2935
C 2.2901 -0.5430 -0.2091
H -0.8236 1.2176 -2.7661
H 2.6128 0.4809 -0.4150
C -2.5225 0.9136 -0.6159
H 1.6141 1.9574 0.9614
C -2.0723 -1.4946 -1.0403
C -1.2855 0.2363 -2.6405
O 2.5054 1.8318 2.7505
H -2.1262 1.9308 -0.6349
H -1.0620 0.4916 1.5355
H 0.4974 2.1255 2.3113
H 1.9407 -1.8098 1.4823
H 3.0702 -1.1961 -0.6033
C -0.1553 0.0738 -0.3949
H 3.0886 -0.5157 1.8013
SMILES: CC(C)(C)[C@@H]1CCC[C@@H](CO)C1

34
C11H22O
H 2.7711 0.2261 0.8450
H 1.6236 1.0845 2.9370
H 2.0907 2.6997 2.3717
H 3.0451 0.2472 -1.6120
H -2.6431 -0.3491 0.9287
C 0.0030 0.4058 0.8445
C 2.3550 1.0581 0.2658
H -0.9094 0.7631 1.3170
H 0.3625 -0.4443 1.4360
C -1.4058 -1.0879 -0.7158
H -0.6015 0.8341 -1.1529
C -2.7003 -0.5015 -0.1476
H 0.6760 2.3831 0.3685
C 1.0535 1.5116 0.9156
H -2.9320 0.4577 -0.6147
H 0.2365 2.7370 3.7799
H 3.0921 1.8641 0.2905
O 0.0863 2.4820 2.8690
H -1.8246 -0.5009 -2.7672
H -2.5416 -2.0411 -2.2891
H -1.9174 -3.0894 -0.0921
C 1.0574 -0.5002 -1.2262
H -0.9514 -2.2178 1.0930
H 1.7784 1.4524 -1.7635
C -0.2619 -0.0490 -0.5933
H -0.8211 -1.9495 -2.6393
H 1.4339 -1.3786 -0.6928
H -3.5329 -1.1794 -0.3407
C -1.6554 -1.4126 -2.1906
H -0.1930 -2.8673 -0.3652
C 2.1136 0.5993 -1.1660
C -1.0902 -2.3874 0.0255
H 0.9067 -0.7973 -2.2637
C 1.2962 1.9471 2.3451
SMILES: CC(C)(C)[C@@H]1CCC[C@H](CO)C1